Bond strengths (calculated, gas phase, 298.15 K, from a machine-learned potential, ±1.8 kJ/mol):

Fc1nnsc1F

{"bond": "C-F", "radicals_formed": "fluorine atom ([F]) + Fc1[c]nns1", "bond_dissociation_enthalpy_kj_per_mol": 523.2}
{"bond": "C-F", "radicals_formed": "Fc1[c]snn1 + fluorine atom ([F])", "bond_dissociation_enthalpy_kj_per_mol": 503.6}

Fc1nsc(Br)n1

{"bond": "C-F", "radicals_formed": "fluorine atom ([F]) + Brc1n[c]ns1", "bond_dissociation_enthalpy_kj_per_mol": 535.6}
{"bond": "C-Br", "radicals_formed": "Fc1n[c]sn1 + bromine atom ([Br])", "bond_dissociation_enthalpy_kj_per_mol": 334.3}

Fc1nsc(F)n1

{"bond": "C-F", "radicals_formed": "fluorine atom ([F]) + Fc1n[c]ns1", "bond_dissociation_enthalpy_kj_per_mol": 536.1}
{"bond": "C-F", "radicals_formed": "Fc1n[c]sn1 + fluorine atom ([F])", "bond_dissociation_enthalpy_kj_per_mol": 520.5}

Fc1nsnc1Br

{"bond": "C-F", "radicals_formed": "fluorine atom ([F]) + Brc1[c]nsn1", "bond_dissociation_enthalpy_kj_per_mol": 526.4}
{"bond": "C-Br", "radicals_formed": "Fc1[c]nsn1 + bromine atom ([Br])", "bond_dissociation_enthalpy_kj_per_mol": 337.7}

Fc1nsnc1Cl

{"bond": "C-F", "radicals_formed": "fluorine atom ([F]) + Clc1[c]nsn1", "bond_dissociation_enthalpy_kj_per_mol": 525.7}
{"bond": "C-Cl", "radicals_formed": "Fc1[c]nsn1 + chlorine atom ([Cl])", "bond_dissociation_enthalpy_kj_per_mol": 399.3}